Bonds broken and formed, computed (gas phase, 298.15 K, bond dissociation enthalpies in kcal/mol, from a machine-learned potential, ±0.5 kcal/mol)

C#CCCC(C)C=O + chlorine (ClCl) -> CC(C=O)CCCl + chloroacetylene (C#CCl): ΔH -11.6 kcal/mol
  broken: C-C in C#CCCC(C)C=O 126.1, Cl-Cl in chlorine (ClCl) 57.8
  formed: C-Cl in CC(C=O)CCCl 85.9, C-Cl in chloroacetylene (C#CCl) 109.6

C#CCCC(C)CC + chloromethane (CCl) -> C#CCCC(C)CCC + hydrogen chloride (Cl): ΔH -7.3 kcal/mol
  broken: C-H in C#CCCC(C)CC 101.4, C-Cl in chloromethane (CCl) 83.6
  formed: C-C in C#CCCC(C)CCC 89.3, H-Cl in hydrogen chloride (Cl) 103.0

C#CCCC(C)[N+](=O)[O-] + methane (C) -> ethylacetylene (C#CCC) + CC(C)[N+](=O)[O-]: ΔH 3.0 kcal/mol
  broken: C-C in C#CCCC(C)[N+](=O)[O-] 80.3, C-H in methane (C) 104.7
  formed: C-C in ethylacetylene (C#CCC) 78.9, C-H in CC(C)[N+](=O)[O-] 103.1

C=CC(C)CCC#N + bromine (BrBr) -> C=CBr + CC(Br)CCC#N: ΔH -5.3 kcal/mol
  broken: C-C in C=CC(C)CCC#N 100.1, Br-Br in bromine (BrBr) 46.0
  formed: C-Br in C=CBr 79.8, C-Br in CC(Br)CCC#N 71.6

C=CC(C)CCC(=O)O + ammonia (N) -> hydroxylamine (NO) + C=CC(C)CCC=O: ΔH 63.8 kcal/mol
  broken: O-C in C=CC(C)CCC(=O)O 109.5, N-H in ammonia (N) 107.2
  formed: O-N in hydroxylamine (NO) 63.6, C-H in C=CC(C)CCC=O 89.3